Heats of reaction, calculated (isolated molecules, 298.15 K, ±0.02 eV)

| reaction | type | heat of reaction (eV) | ΔG (eV) |
| --- | --- | --- | --- |
| CNC(=O)CC(C)C + ClCl (chlorine) -> CNC(=O)CC(C)CCl + Cl (hydrogen chloride) | chlorination of a saturated carbon | -1.297 | -1.251 |
| CNC(=O)CC(C)C + O (water) -> CC(C)CC(=O)O + CN (methylamine) | hydrolysis of the C(=O)-N bond | 0.271 | 0.259 |
| CNC(=O)CC(C)C + ClCl (chlorine) -> CNC(=O)C(Cl)C(C)C + Cl (hydrogen chloride) | chlorination of a saturated carbon | -1.317 | -1.267 |
| CNC(=O)CC(C)C + C (methane) -> CCC(C)C + CNC=O | exchange of groups with methane | 0.414 | 0.330 |
| CNC(=O)CC(F)(F)F + C (methane) -> CCC(=O)NC + FC(F)F (fluoroform) | exchange of groups with methane | 0.314 | 0.227 |
| CNC(=O)CC(F)(F)F + C (methane) -> CCC(F)(F)F + CNC=O | exchange of groups with methane | 0.212 | 0.118 |
| CNC(=O)CC(F)(F)F + ClCl (chlorine) -> O=C(CC(F)(F)F)NCCl + Cl (hydrogen chloride) | chlorination of a saturated carbon | -1.251 | -1.197 |
| CNC(=O)CC(F)(F)F + O (water) -> CN (methylamine) + O=C(O)CC(F)(F)F | hydrolysis of the C(=O)-N bond | 0.363 | 0.341 |
| CNC(=O)CC(F)(F)F + ClCl (chlorine) -> CNC(=O)C(Cl)C(F)(F)F + Cl (hydrogen chloride) | chlorination of a saturated carbon | -0.997 | -0.969 |
| CNC(=O)CC(F)F + C (methane) -> CCC(F)F + CNC=O | exchange of groups with methane | 0.317 | 0.234 |
| CNC(=O)CC(F)F + C (methane) -> CC(F)F + CNC(C)=O (N-methylacetamide) | exchange of groups with methane | 0.047 | -0.065 |
| CNC(=O)CC(F)F + ClCl (chlorine) -> CNC(=O)C(Cl)C(F)F + Cl (hydrogen chloride) | chlorination of a saturated carbon | -1.120 | -1.071 |
| CNC(=O)CC(F)F + ClCl (chlorine) -> CNC(=O)CC(F)(F)Cl + Cl (hydrogen chloride) | chlorination of a saturated carbon | -1.233 | -1.181 |
| CNC(=O)CC(F)F + O (water) -> CN (methylamine) + O=C(O)CC(F)F | hydrolysis of the C(=O)-N bond | 0.332 | 0.315 |
| CNC(=O)CC1CC1 + O (water) -> CN (methylamine) + O=C(O)CC1CC1 (carboxymethylcyclopropane) | hydrolysis of the C(=O)-N bond | 0.293 | 0.266 |
| CNC(=O)CC1CC1 + C (methane) -> CCC1CC1 (ethylcyclopropane) + CNC=O | exchange of groups with methane | 0.386 | 0.297 |
| CNC(=O)CC1CC1 + C (methane) -> CC1CC1 (methylcyclopropane) + CNC(C)=O (N-methylacetamide) | exchange of groups with methane | 0.137 | 0.019 |
| CNC(=O)CC1CC1 + ClCl (chlorine) -> CNC(=O)CC1CC1Cl + Cl (hydrogen chloride) | chlorination of a saturated carbon | -1.235 | -1.197 |
| CNC(=O)CC1CC1 + [H][H] (hydrogen) -> CCCCC(=O)NC | opening of the three-membered ring with hydrogen | -1.567 | -1.236 |
| CNC(=O)CC1CC1 + ClCl (chlorine) -> CNC(=O)C(Cl)C1CC1 + Cl (hydrogen chloride) | chlorination of a saturated carbon | -1.282 | -1.255 |
| CNC(=O)CC1CC1 + [H][H] (hydrogen) -> CNC(=O)CC(C)C | opening of the three-membered ring with hydrogen | -1.645 | -1.308 |
| CNC(=O)CC1CCC1 + ClCl (chlorine) -> O=C(CC1CCC1)NCCl + Cl (hydrogen chloride) | chlorination of a saturated carbon | -1.245 | -1.177 |
| CNC(=O)CC1CCC1 + [H][H] (hydrogen) -> CCC(C)CC(=O)NC | opening of the four-membered ring with hydrogen | -1.539 | -1.225 |
| CNC(=O)CC1CCC1 + O (water) -> CN (methylamine) + O=C(O)CC1CCC1 (carboxymethylcyclobutane) | hydrolysis of the C(=O)-N bond | 0.252 | 0.234 |
| CNC(=O)CC1CCC1 + C (methane) -> CC1CCC1 (methylcyclobutane) + CNC(C)=O (N-methylacetamide) | exchange of groups with methane | 0.120 | 0.005 |
| CNC(=O)CC1CCC1 + ClCl (chlorine) -> CNC(=O)C(Cl)C1CCC1 + Cl (hydrogen chloride) | chlorination of a saturated carbon | -1.336 | -1.289 |
| CNC(=O)CC1CCC1 + [H][H] (hydrogen) -> CCCCCC(=O)NC | opening of the four-membered ring with hydrogen | -1.483 | -1.174 |
| CNC(=O)CC1CCC1 + C (methane) -> CCC1CCC1 (ethylcyclobutane) + CNC=O | exchange of groups with methane | 0.370 | 0.286 |
| CNC(=O)CCCl -> C=CC(=O)NC + Cl (hydrogen chloride) | loss of hydrogen chloride | 0.631 | 0.175 |
| CNC(=O)CCCl + C (methane) -> CCCCl + CNC=O | exchange of groups with methane | 0.364 | 0.275 |
| CNC(=O)CCCl + O (water) -> CNC(=O)CCO + Cl (hydrogen chloride) | exchange of chlorine for hydroxyl | 0.151 | 0.191 |
| CNC(=O)CCCl + O (water) -> CN (methylamine) + O=C(O)CCCl | hydrolysis of the C(=O)-N bond | 0.307 | 0.270 |
| CNC(=O)CCCl + C (methane) -> CCCl (chloroethane) + CNC(C)=O (N-methylacetamide) | exchange of groups with methane | 0.112 | -0.009 |
| CNC(=O)CCCl + ClCl (chlorine) -> O=C(CCCl)NCCl + Cl (hydrogen chloride) | chlorination of a saturated carbon | -1.203 | -1.150 |
| CNC(=O)CCCl + ClCl (chlorine) -> CNC(=O)CC(Cl)Cl + Cl (hydrogen chloride) | chlorination of a saturated carbon | -1.164 | -1.136 |